**Electron affinities of radicals, computed (isolated molecules, 298.15 K, from a machine-learned potential, ±1.9 kJ/mol)**

radical,anion,electron affinity (kJ/mol)
C[N]CC1CCOC1,C[N-]CC1CCOC1,89